Tautomeric equilibria, computed (isolated molecules, 298.15 K, from a machine-learned potential, ±0.5 kcal/mol):

| tautomer A | tautomer B | ΔH (A to B) (kcal/mol) | ΔG (A to B) (kcal/mol) | B at equilibrium (%) |
| --- | --- | --- | --- | --- |
| C=C(O)c1cccnc1N | CC(=O)c1cccnc1N | -16.0 | -16.5 | >99 |
| C=C(O)C1=CCC=NC1=N | CC(=O)c1cccnc1N | -40.2 | -40.5 | >99 |
| C=C(O)c1ccc[nH]c1=N | CC(=O)c1cccnc1N | -28.1 | -28.8 | >99 |
| CC(=O)C1=CCC=NC1=N | CC(=O)c1cccnc1N | -32.7 | -32.0 | >99 |